## Vibrations, calculated (isolated molecules, harmonic)

### CC[C@@H](CBr)c1cnn(C(=O)Oc2nnc(C(C)C)o2)c1, C13H17BrN4O3

Vibrational wavenumbers, cm⁻¹: 11, 15, 30, 35, 41, 62, 70, 82, 112, 127, 138, 143, 165, 185, 211, 220, 231, 254, 259, 294, 319, 338, 345, 404, 452, 483, 491, 527, 550, 616, 627, 645, 684, 690, 691, 742, 759, 785, 800, 841, 878, 896, 904, 904, 924, 941, 961, 978, 988, 1002, 1010, 1044, 1056, 1062, 1105, 1113, 1122, 1131, 1152, 1172, 1184, 1224, 1239, 1243, 1253, 1288, 1310, 1326, 1340, 1351, 1375, 1383, 1405, 1408, 1419, 1426, 1430, 1445, 1477, 1482, 1495, 1497, 1498, 1506, 1510, 1513, 1519, 1614, 1640, 1665, 1842, 3027, 3040, 3040, 3044, 3047, 3053, 3072, 3090, 3114, 3122, 3124, 3131, 3132, 3141, 3157, 3240, 3281
Zero-point energy: 8.182 eV
Entropy at 298.15 K (vibrations below 60 cm^-1 counted as 60): 648.1 J/(mol K)
Rotational constants (GHz): 0.592, 0.082, 0.076

### C#Cc1nc2ccc(C(C)C)cc2[nH]1, C12H12N2

Vibrational wavenumbers, cm⁻¹: 36, 74, 110, 118, 194, 226, 240, 256, 259, 269, 375, 377, 420, 440, 453, 478, 503, 563, 602, 630, 661, 662, 685, 716, 741, 778, 838, 847, 865, 905, 932, 966, 970, 975, 1010, 1065, 1140, 1146, 1159, 1196, 1233, 1252, 1305, 1333, 1337, 1349, 1387, 1402, 1421, 1426, 1480, 1492, 1497, 1509, 1512, 1522, 1557, 1624, 1675, 2181, 3032, 3032, 3034, 3105, 3110, 3115, 3118, 3179, 3180, 3209, 3463, 3677
Zero-point energy: 5.742 eV
Entropy at 298.15 K (vibrations below 60 cm^-1 counted as 60): 459.5 J/(mol K)
Rotational constants (GHz): 2.417, 0.326, 0.306

### C[S@@](=O)CC(=S)OCC=O, C5H8O3S2

Vibrational wavenumbers, cm⁻¹: 37, 70, 81, 108, 123, 138, 238, 254, 284, 309, 322, 353, 386, 520, 578, 686, 716, 754, 770, 799, 862, 887, 962, 984, 1068, 1100, 1123, 1145, 1217, 1261, 1275, 1330, 1346, 1398, 1408, 1454, 1458, 1465, 1476, 1799, 2949, 3041, 3056, 3079, 3114, 3152, 3157, 3158
Zero-point energy: 3.549 eV
Entropy at 298.15 K (vibrations below 60 cm^-1 counted as 60): 448.2 J/(mol K)
Rotational constants (GHz): 1.630, 0.647, 0.559

### CS/C(=C/C(C)(C)C)C1CC1, C10H18S

Vibrational wavenumbers, cm⁻¹: 33, 64, 82, 128, 149, 164, 181, 228, 236, 266, 267, 287, 313, 328, 358, 396, 462, 474, 517, 582, 707, 732, 767, 802, 838, 881, 888, 939, 946, 955, 958, 963, 974, 988, 1015, 1052, 1055, 1064, 1088, 1139, 1153, 1212, 1230, 1244, 1247, 1300, 1345, 1352, 1395, 1399, 1408, 1429, 1469, 1472, 1486, 1490, 1494, 1496, 1507, 1509, 1513, 1527, 1656, 3024, 3026, 3033, 3045, 3098, 3100, 3105, 3108, 3116, 3134, 3136, 3138, 3139, 3143, 3144, 3173, 3227, 3241
Zero-point energy: 6.988 eV
Entropy at 298.15 K (vibrations below 60 cm^-1 counted as 60): 478.4 J/(mol K)
Rotational constants (GHz): 1.358, 0.637, 0.515

### CS/C(=C\C(C)(C)C)C1CC1, C10H18S

Vibrational wavenumbers, cm⁻¹: 42, 63, 83, 119, 146, 176, 199, 217, 229, 249, 271, 282, 299, 355, 372, 391, 405, 479, 535, 584, 665, 743, 772, 797, 830, 853, 885, 923, 949, 950, 962, 972, 980, 993, 1037, 1055, 1055, 1073, 1086, 1140, 1147, 1205, 1227, 1247, 1247, 1291, 1351, 1359, 1396, 1399, 1399, 1427, 1469, 1474, 1484, 1488, 1491, 1495, 1506, 1511, 1512, 1525, 1663, 3023, 3026, 3030, 3054, 3097, 3099, 3101, 3107, 3124, 3129, 3138, 3140, 3145, 3146, 3154, 3156, 3229, 3246
Zero-point energy: 6.985 eV
Entropy at 298.15 K (vibrations below 60 cm^-1 counted as 60): 479.1 J/(mol K)
Rotational constants (GHz): 1.276, 0.682, 0.517

### CSC/C=C/c1cccc(C(C)(C)C)c1, C14H20S

Vibrational wavenumbers, cm⁻¹: 16, 34, 51, 68, 97, 117, 133, 174, 219, 232, 251, 271, 275, 289, 314, 323, 337, 349, 368, 388, 450, 472, 482, 536, 617, 618, 699, 710, 717, 756, 802, 827, 853, 880, 910, 925, 946, 951, 956, 962, 980, 987, 994, 1006, 1016, 1048, 1054, 1083, 1115, 1138, 1184, 1194, 1231, 1246, 1246, 1254, 1301, 1318, 1327, 1354, 1355, 1360, 1400, 1402, 1430, 1463, 1469, 1474, 1487, 1490, 1492, 1493, 1507, 1513, 1522, 1528, 1626, 1650, 1699, 3028, 3028, 3033, 3040, 3047, 3103, 3104, 3104, 3109, 3110, 3115, 3118, 3128, 3132, 3148, 3162, 3172, 3182, 3199, 3209
Zero-point energy: 8.250 eV
Entropy at 298.15 K (vibrations below 60 cm^-1 counted as 60): 543.1 J/(mol K)
Rotational constants (GHz): 0.911, 0.231, 0.204